# Conformers, computed (isolated molecules, atoms numbered as in the SMILES, hydrogens last, ±0.4 kJ/mol)

## CS[C@H]1COC(=O)[C@H]1[N+](=O)[O-]

| conformer | shape | energy above the lowest (kJ/mol) |
| --- | --- | --- |
| 1 | C1-S2-C3-C4 172°; C6-C8-N9-O10 -143° | 0.00 |
| 2 | C1-S2-C3-C4 -57°; C6-C8-N9-O10 -142° | 5.85 |
| 3 | C1-S2-C3-C4 65°; C6-C8-N9-O10 37° | 9.17 |
| 4 | C1-S2-C3-C4 -50°; C6-C8-N9-O10 32° | 10.75 |
| 5 | C1-S2-C3-C4 169°; C6-C8-N9-O10 -152° | 15.08 |

## CS[C@H]1COC(=O)[C@@H]1[N+](=O)[O-]

| conformer | shape | energy above the lowest (kJ/mol) |
| --- | --- | --- |
| 1 | C1-S2-C3-C4 172°; C6-C8-N9-O10 112° | 0.00 |
| 2 | C1-S2-C3-C4 175°; C6-C8-N9-O10 -59° | 2.55 |
| 3 | C1-S2-C3-C4 -56°; C6-C8-N9-O10 -65° | 3.76 |
| 4 | C1-S2-C3-C4 -70°; C6-C8-N9-O10 -68° | 5.01 |
| 5 | C1-S2-C3-C4 75°; C6-C8-N9-O10 106° | 5.24 |

## CS(=O)(=O)[C@H](O)[C@@H](O)Cc1ccc([N+](=O)[O-])cc1

| conformer | shape | energy above the lowest (kJ/mol) |
| --- | --- | --- |
| 1 | C1-S2-C5-O6 -48°; S2-C5-O6-H23 -87°; S2-C5-C7-O8 78°; C5-C7-O8-H25 -66°; C5-C7-C9-C10 65°; hydrogen bond O6-H···O8 2.10 Å; hydrogen bond O8-H···O3 2.04 Å | 0.00 |
| 2 | C1-S2-C5-O6 -46°; S2-C5-O6-H23 -94°; S2-C5-C7-O8 81°; C5-C7-O8-H25 -67°; C5-C7-C9-C10 -55°; hydrogen bond O6-H···O8 2.06 Å; hydrogen bond O8-H···O4 2.06 Å | 5.20 |
| 3 | C1-S2-C5-O6 66°; S2-C5-O6-H23 56°; S2-C5-C7-O8 171°; C5-C7-O8-H25 -46°; C5-C7-C9-C10 -58°; hydrogen bond O8-H···O6 2.14 Å | 14.68 |
| 4 | C1-S2-C5-O6 -77°; S2-C5-O6-H23 -43°; S2-C5-C7-O8 -72°; C5-C7-O8-H25 61°; C5-C7-C9-C10 169°; hydrogen bond O6-H···O4 2.23 Å; hydrogen bond O8-H···O3 2.04 Å | 16.07 |
| 5 | C1-S2-C5-O6 70°; S2-C5-O6-H23 46°; S2-C5-C7-O8 83°; C5-C7-O8-H25 45°; C5-C7-C9-C10 -60°; hydrogen bond O6-H···O4 2.30 Å; hydrogen bond O8-H···O6 2.13 Å | 17.34 |

## C=C[C@H](O/C=C/c1cccs1)[C@@H]1CO1

| conformer | shape | energy above the lowest (kJ/mol) |
| --- | --- | --- |
| 1 | C1-C2-C3-O4 2°; C2-C3-O4-C5 167°; C3-O4-C5-C6 -175°; C5-C6-C7-C8 -174°; C2-C3-C12-C13 -88° | 0.00 |
| 2 | C1-C2-C3-O4 -156°; C2-C3-O4-C5 72°; C3-O4-C5-C6 -1°; C5-C6-C7-C8 -180°; C2-C3-C12-C13 13° | 1.56 |
| 3 | C1-C2-C3-O4 1°; C2-C3-O4-C5 169°; C3-O4-C5-C6 176°; C5-C6-C7-C8 25°; C2-C3-C12-C13 -87° | 2.95 |
| 4 | C1-C2-C3-O4 -122°; C2-C3-O4-C5 68°; C3-O4-C5-C6 -171°; C5-C6-C7-C8 -178°; C2-C3-C12-C13 135° | 3.31 |
| 5 | C1-C2-C3-O4 -123°; C2-C3-O4-C5 157°; C3-O4-C5-C6 6°; C5-C6-C7-C8 179°; C2-C3-C12-C13 125° | 3.46 |

## C=C[C@H](O/C=C\c1cccs1)[C@@H]1CO1

| conformer | shape | energy above the lowest (kJ/mol) |
| --- | --- | --- |
| 1 | C1-C2-C3-O4 -123°; C2-C3-O4-C5 71°; C3-O4-C5-C6 -174°; C5-C6-C7-C8 7°; C2-C3-C12-C13 142° | 0.00 |
| 2 | C1-C2-C3-O4 -124°; C2-C3-O4-C5 70°; C3-O4-C5-C6 -168°; C5-C6-C7-C8 3°; C2-C3-C12-C13 141° | 0.13 |
| 3 | C1-C2-C3-O4 -125°; C2-C3-O4-C5 172°; C3-O4-C5-C6 -176°; C5-C6-C7-C8 1°; C2-C3-C12-C13 -88° | 0.33 |
| 4 | C1-C2-C3-O4 7°; C2-C3-O4-C5 78°; C3-O4-C5-C6 -160°; C5-C6-C7-C8 0°; C2-C3-C12-C13 146° | 1.47 |
| 5 | C1-C2-C3-O4 124°; C2-C3-O4-C5 -55°; C3-O4-C5-C6 -168°; C5-C6-C7-C8 -3°; C2-C3-C12-C13 140° | 2.04 |

## COC(=O)[C@H]1CNC[C@]2(COc3ccc(C(C)C)s3)NCC[C@H]12

| conformer | shape | energy above the lowest (kJ/mol) |
| --- | --- | --- |
| 1 | C1-O2-C3-O4 0°; O2-C3-C5-C6 -68°; C8-C9-C10-O11 -71°; C9-C10-O11-C12 -177°; C10-O11-C12-C13 -3° | 0.00 |
| 2 | C1-O2-C3-O4 0°; O2-C3-C5-C6 111°; C8-C9-C10-O11 -68°; C9-C10-O11-C12 -177°; C10-O11-C12-C13 -2° | 0.27 |
| 3 | C1-O2-C3-O4 1°; O2-C3-C5-C6 83°; C8-C9-C10-O11 -67°; C9-C10-O11-C12 -179°; C10-O11-C12-C13 1° | 0.47 |
| 4 | C1-O2-C3-O4 0°; O2-C3-C5-C6 -66°; C8-C9-C10-O11 177°; C9-C10-O11-C12 179°; C10-O11-C12-C13 -168° | 6.46 |
| 5 | C1-O2-C3-O4 1°; O2-C3-C5-C6 75°; C8-C9-C10-O11 -71°; C9-C10-O11-C12 178°; C10-O11-C12-C13 -176° | 7.23 |